Bond strengths, computed (isolated molecules, 298.15 K, some bonds left out, machine-learned potential, ±3 kJ/mol)

**CCC(Cc1ncc(C)c2scnc12)c1cccc(N)c1**

bond  radicals formed                                                bond dissociation enthalpy (kJ/mol)
C-C   CC[CH]c1cccc(N)c1 + [CH2]c1ncc(C)c2scnc12                      285.6
C-C   ethyl radical ([CH2]C) + Cc1cnc(C[CH]c2cccc(N)c2)c2ncsc12      329.4
C-H   CC[C](Cc1ncc(C)c2scnc12)c1cccc(N)c1 + hydrogen atom ([H])      374.9
C-H   [CH2]c1cnc(CC(CC)c2cccc(N)c2)c2ncsc12 + hydrogen atom ([H])    375.1
C-C   methyl radical ([CH3]) + [CH2]C(Cc1ncc(C)c2scnc12)c1cccc(N)c1  376.7
N-H   CCC(Cc1ncc(C)c2scnc12)c1cccc([NH])c1 + hydrogen atom ([H])     380.2
C-H   CCC([CH]c1ncc(C)c2scnc12)c1cccc(N)c1 + hydrogen atom ([H])     381.6
C-H   C[CH]C(Cc1ncc(C)c2scnc12)c1cccc(N)c1 + hydrogen atom ([H])     414.8
C-H   [CH2]CC(Cc1ncc(C)c2scnc12)c1cccc(N)c1 + hydrogen atom ([H])    424.8
C-C   [CH2]C(CC)c1cccc(N)c1 + Cc1cn[c]c2ncsc12                       431.4
C-C   CC[CH]Cc1ncc(C)c2scnc12 + Nc1c[c]ccc1                          434.2
C-N   CCC(Cc1ncc(C)c2scnc12)c1c[c]ccc1 + amino radical ([NH2])       436.0
C-C   CCC(Cc1nc[c]c2scnc12)c1cccc(N)c1 + methyl radical ([CH3])      442.2
C-H   CCC(Cc1n[c]c(C)c2scnc12)c1cccc(N)c1 + hydrogen atom ([H])      450.2
C-H   CCC(Cc1ncc(C)c2s[c]nc12)c1cccc(N)c1 + hydrogen atom ([H])      463.0
C-H   CCC(Cc1ncc(C)c2scnc12)c1c[c]cc(N)c1 + hydrogen atom ([H])      469.6
C-H   CCC(Cc1ncc(C)c2scnc12)c1[c]c(N)ccc1 + hydrogen atom ([H])      472.1
C-H   CCC(Cc1ncc(C)c2scnc12)c1cc[c]c(N)c1 + hydrogen atom ([H])      473.8
C-H   CCC(Cc1ncc(C)c2scnc12)c1[c]ccc(N)c1 + hydrogen atom ([H])      476.2

**CCC(N)(Nc1cnc(S(N)(=O)=O)cn1)c1nc(C(C)(C)C)ns1**

bond  radicals formed                                                             bond dissociation enthalpy (kJ/mol)
C-N   CC[C](N)c1nc(C(C)(C)C)ns1 + [NH]c1cnc(S(N)(=O)=O)cn1                        250.4
N-S   CCC(N)(Nc1cnc([S](=O)=O)cn1)c1nc(C(C)(C)C)ns1 + amino radical ([NH2])       323.9
C-C   CCC(N)(Nc1cnc(S(N)(=O)=O)cn1)c1nc([C](C)C)ns1 + methyl radical ([CH3])      326.5
C-S   CCC(N)(Nc1cn[c]cn1)c1nc(C(C)(C)C)ns1 + N[S](=O)=O                           331.6
C-C   methyl radical ([CH3]) + [CH2]C(N)(Nc1cnc(S(N)(=O)=O)cn1)c1nc(C(C)(C)C)ns1  389.0
C-C   CC[C](N)Nc1cnc(S(N)(=O)=O)cn1 + CC(C)(C)c1n[c]sn1                           401.6
N-H   CCC(N)([N]c1cnc(S(N)(=O)=O)cn1)c1nc(C(C)(C)C)ns1 + hydrogen atom ([H])      403.5
C-H   C[CH]C(N)(Nc1cnc(S(N)(=O)=O)cn1)c1nc(C(C)(C)C)ns1 + hydrogen atom ([H])     415.5
C-H   [CH2]CC(N)(Nc1cnc(S(N)(=O)=O)cn1)c1nc(C(C)(C)C)ns1 + hydrogen atom ([H])    419.5
C-H   [CH2]C(C)(C)c1nsc(C(N)(CC)Nc2cnc(S(N)(=O)=O)cn2)n1 + hydrogen atom ([H])    425.8
C-C   CCC(N)(Nc1cnc(S(N)(=O)=O)cn1)c1n[c]ns1 + tert-butyl radical (C[C](C)C)      431.8
N-H   CCC([NH])(Nc1cnc(S(N)(=O)=O)cn1)c1nc(C(C)(C)C)ns1 + hydrogen atom ([H])     432.8
C-N   CCC([NH])(N)c1nc(C(C)(C)C)ns1 + NS(=O)(=O)c1cn[c]cn1                        438.5
C-H   CCC(N)(Nc1[c]nc(S(N)(=O)=O)cn1)c1nc(C(C)(C)C)ns1 + hydrogen atom ([H])      439.7
N-H   CCC(N)(Nc1cnc(S([NH])(=O)=O)cn1)c1nc(C(C)(C)C)ns1 + hydrogen atom ([H])     447.0
C-H   CCC(N)(Nc1cnc(S(N)(=O)=O)[c]n1)c1nc(C(C)(C)C)ns1 + hydrogen atom ([H])      461.3

**CCC(N)c1cc(N)c([N+](=O)[O-])c(F)c1C**

bond  radicals formed                                                  bond dissociation enthalpy (kJ/mol)
C-C   ethyl radical ([CH2]C) + Cc1c([CH]N)cc(N)c([N+](=O)[O-])c1F      287.1
C-N   CC[CH]c1cc(N)c([N+](=O)[O-])c(F)c1C + amino radical ([NH2])      310.1
C-H   CC[C](N)c1cc(N)c([N+](=O)[O-])c(F)c1C + hydrogen atom ([H])      345.1
C-H   [CH2]c1c(C(N)CC)cc(N)c([N+](=O)[O-])c1F + hydrogen atom ([H])    373.4
C-C   methyl radical ([CH3]) + [CH2]C(N)c1cc(N)c([N+](=O)[O-])c(F)c1C  377.9
N-H   CCC(N)c1cc([NH])c([N+](=O)[O-])c(F)c1C + hydrogen atom ([H])     397.3
C-C   CC[CH]N + Cc1[c]cc(N)c([N+](=O)[O-])c1F                          403.4
C-H   C[CH]C(N)c1cc(N)c([N+](=O)[O-])c(F)c1C + hydrogen atom ([H])     415.3
C-H   [CH2]CC(N)c1cc(N)c([N+](=O)[O-])c(F)c1C + hydrogen atom ([H])    421.5
N-H   CCC([NH])c1cc(N)c([N+](=O)[O-])c(F)c1C + hydrogen atom ([H])     422.9
C-C   CCC(N)c1[c]c(F)c([N+](=O)[O-])c(N)c1 + methyl radical ([CH3])    442.2
C-N   CCC(N)c1c[c]c([N+](=O)[O-])c(F)c1C + amino radical ([NH2])       453.9
C-H   CCC(N)c1[c]c(N)c([N+](=O)[O-])c(F)c1C + hydrogen atom ([H])      479.2
C-F   CCC(N)c1cc(N)c([N+](=O)[O-])[c]c1C + fluorine atom ([F])         505.7

**CCC(N)c1cc[nH]n1**

bond  radicals formed                               bond dissociation enthalpy (kJ/mol)
C-C   ethyl radical ([CH2]C) + N[CH]c1cc[nH]n1      300.5
C-N   CC[CH]c1cc[nH]n1 + amino radical ([NH2])      322.8
C-H   CC[C](N)c1cc[nH]n1 + hydrogen atom ([H])      339.5
C-C   methyl radical ([CH3]) + [CH2]C(N)c1cc[nH]n1  379.5
C-H   C[CH]C(N)c1cc[nH]n1 + hydrogen atom ([H])     415.3
N-H   CCC([NH])c1cc[nH]n1 + hydrogen atom ([H])     421.6
C-H   [CH2]CC(N)c1cc[nH]n1 + hydrogen atom ([H])    424.0
C-C   CC[CH]N + [c]1cc[nH]n1                        428.7
N-H   CCC(N)C1=N[N]C=C1 + hydrogen atom ([H])       441.5
C-H   CCC(N)c1c[c][nH]n1 + hydrogen atom ([H])      498.2
C-H   CCC(N)c1[c]c[nH]n1 + hydrogen atom ([H])      504.7

**CCC(NC)S(=O)(=O)CS(=O)(=O)c1cc(CN)no1**

bond  radicals formed                                                    bond dissociation enthalpy (kJ/mol)
C-S   CCC(NC)[S](=O)=O + [CH2]S(=O)(=O)c1cc(CN)no1                       253.3
C-S   CC[CH]NC + NCc1cc(S(=O)(=O)C[S](=O)=O)on1                          282.6
C-S   [CH2]S(=O)(=O)C(CC)NC + NCc1cc([S](=O)=O)on1                       296.1
C-N   [CH2]c1cc(S(=O)(=O)CS(=O)(=O)C(CC)NC)on1 + amino radical ([NH2])   326.3
C-H   CCC(NC)S(=O)(=O)CS(=O)(=O)c1cc([CH]N)no1 + hydrogen atom ([H])     333.3
C-S   CCC(NC)S(=O)(=O)C[S](=O)=O + NCc1c[c]on1                           339.7
C-N   CC[CH]S(=O)(=O)CS(=O)(=O)c1cc(CN)no1 + C[NH]                       350.0
C-N   CCC([NH])S(=O)(=O)CS(=O)(=O)c1cc(CN)no1 + methyl radical ([CH3])   351.5
C-H   CC[C](NC)S(=O)(=O)CS(=O)(=O)c1cc(CN)no1 + hydrogen atom ([H])      365.4
C-C   methyl radical ([CH3]) + [CH2]C(NC)S(=O)(=O)CS(=O)(=O)c1cc(CN)no1  366.4
C-H   [CH2]NC(CC)S(=O)(=O)CS(=O)(=O)c1cc(CN)no1 + hydrogen atom ([H])    380.4
N-H   CCC([N]C)S(=O)(=O)CS(=O)(=O)c1cc(CN)no1 + hydrogen atom ([H])      406.4
C-H   C[CH]C(NC)S(=O)(=O)CS(=O)(=O)c1cc(CN)no1 + hydrogen atom ([H])     410.8
N-H   CCC(NC)S(=O)(=O)CS(=O)(=O)c1cc(C[NH])no1 + hydrogen atom ([H])     417.8
C-H   [CH2]CC(NC)S(=O)(=O)CS(=O)(=O)c1cc(CN)no1 + hydrogen atom ([H])    419.5
C-H   CCC(NC)S(=O)(=O)[CH]S(=O)(=O)c1cc(CN)no1 + hydrogen atom ([H])     427.0
C-C   CCC(NC)S(=O)(=O)CS(=O)(=O)c1c[c]no1 + [CH2]N                       428.9
C-H   CCC(NC)S(=O)(=O)CS(=O)(=O)c1[c]c(CN)no1 + hydrogen atom ([H])      512.5

**CCC(Nc1nn[nH]n1)c1ccc2cnnnc2c1C=NO**

bond  radicals formed                                                 bond dissociation enthalpy (kJ/mol)
N-O   CCC(Nc1nn[nH]n1)c1ccc2cnnnc2c1C=[N] + hydroxyl radical ([OH])   253.2
C-C   ethyl radical ([CH2]C) + ON=Cc1c([CH]Nc2nn[nH]n2)ccc2cnnnc12    274.5
C-N   CC[CH]c1ccc2cnnnc2c1C=NO + [NH]c1nn[nH]n1                       281.1
C-H   CC[C](Nc1nn[nH]n1)c1ccc2cnnnc2c1C=NO + hydrogen atom ([H])      345.0
O-H   CCC(Nc1nn[nH]n1)c1ccc2cnnnc2c1C=N[O] + hydrogen atom ([H])      352.3
C-C   methyl radical ([CH3]) + [CH2]C(Nc1nn[nH]n1)c1ccc2cnnnc2c1C=NO  378.5
N-H   CCC(NC1=N[N]N=N1)c1ccc2cnnnc2c1C=NO + hydrogen atom ([H])       387.0
N-H   CCC([N]c1nn[nH]n1)c1ccc2cnnnc2c1C=NO + hydrogen atom ([H])      393.4
C-C   CC[CH]Nc1nn[nH]n1 + ON=Cc1[c]ccc2cnnnc12                        403.2
C-H   CCC(Nc1nn[nH]n1)c1ccc2cnnnc2c1[C]=NO + hydrogen atom ([H])      421.0
C-H   [CH2]CC(Nc1nn[nH]n1)c1ccc2cnnnc2c1C=NO + hydrogen atom ([H])    426.2
C-H   CCC(Nc1nn[nH]n1)c1ccc2[c]nnnc2c1C=NO + hydrogen atom ([H])      438.1
C-C   CCC(Nc1nn[nH]n1)c1[c]c2nnncc2cc1 + [CH]=NO                      468.9
C-H   CCC(Nc1nn[nH]n1)c1[c]cc2cnnnc2c1C=NO + hydrogen atom ([H])      471.3
C-N   CCC([NH])c1ccc2cnnnc2c1C=NO + [c]1nn[nH]n1                      472.2
C-H   CCC(Nc1nn[nH]n1)c1c[c]c2cnnnc2c1C=NO + hydrogen atom ([H])      475.9

**CCC(O)C(C)c1ncc(C)c(O)n1**

bond  radicals formed                                       bond dissociation enthalpy (kJ/mol)
C-C   CC[CH]O + C[CH]c1ncc(C)c(O)n1                         323.5
C-C   CCC(O)[CH]c1ncc(C)c(O)n1 + methyl radical ([CH3])     333.8
C-C   ethyl radical ([CH2]C) + Cc1cnc(C(C)[CH]O)nc1O        356.3
C-C   methyl radical ([CH3]) + [CH2]C(O)C(C)c1ncc(C)c(O)n1  377.2
C-H   [CH2]c1cnc(C(C)C(O)CC)nc1O + hydrogen atom ([H])      379.4
C-H   CC[C](O)C(C)c1ncc(C)c(O)n1 + hydrogen atom ([H])      389.8
C-O   CC[CH]C(C)c1ncc(C)c(O)n1 + hydroxyl radical ([OH])    411.0
C-H   C[CH]C(O)C(C)c1ncc(C)c(O)n1 + hydrogen atom ([H])     415.4
O-H   CCC(O)C(C)c1ncc(C)c([O])n1 + hydrogen atom ([H])      422.0
C-H   [CH2]CC(O)C(C)c1ncc(C)c(O)n1 + hydrogen atom ([H])    423.9
C-H   [CH2]C(c1ncc(C)c(O)n1)C(O)CC + hydrogen atom ([H])    425.1
C-C   C[CH]C(O)CC + Cc1cn[c]nc1O                            434.4
O-H   CCC([O])C(C)c1ncc(C)c(O)n1 + hydrogen atom ([H])      449.7
C-C   CCC(O)C(C)c1nc[c]c(O)n1 + methyl radical ([CH3])      452.4
C-H   CCC(O)C(C)c1n[c]c(C)c(O)n1 + hydrogen atom ([H])      453.1
C-O   CCC(O)C(C)c1n[c]c(C)cn1 + hydroxyl radical ([OH])     486.5